Geometry and vibrations, calculated (gas phase, Å, at the energy minimum):

O=C([C@@H](F)Oc1nnns1)n1nnnc1[C@@H](O)Cl, C5H3ClFN7O3S:

21
O=C([C@@H](F)Oc1nnns1)n1nnnc1[C@@H](O)Cl C5H3ClFN7O3S
C -0.157 1.200 -2.034
H 0.261 1.151 1.969
C -0.651 0.176 -3.008
N 0.316 2.361 -2.381
N 1.516 -1.013 1.925
H -0.337 -1.400 -1.982
N 0.611 3.024 -1.212
N -0.162 1.129 -0.669
C -0.537 0.107 0.211
Cl -2.453 0.167 -2.875
N 2.173 -2.871 2.975
O -0.109 -1.072 -2.863
F -1.740 1.219 1.868
C -0.592 0.539 1.687
N 0.332 2.314 -0.196
N 2.488 -1.923 2.188
O -0.697 -0.603 2.500
H -0.423 0.540 -4.003
S 0.566 -2.733 3.500
C 0.422 -1.320 2.568
O -0.828 -0.993 -0.165

Harmonic vibrations (cm^-1): 17, 27, 43, 61, 95, 121, 145, 148, 163, 198, 240, 274, 301, 346, 360, 375, 387, 463, 524, 527, 579, 592, 615, 657, 694, 706, 711, 718, 743, 791, 821, 876, 939, 960, 991, 1073, 1095, 1114, 1142, 1152, 1176, 1254, 1290, 1308, 1313, 1340, 1367, 1377, 1399, 1457, 1470, 1508, 1573, 1820, 3145, 3162, 3703
Zero-point energy: 307.7 kJ/mol
Entropy at 298.15 K (vibrations below 60 cm^-1 counted as 60): 531.8 J/(mol K)
Rotational constants (GHz): 0.636, 0.204, 0.195

O=C([C@@H](F)Oc1nnns1)n1nnnc1[C@H](O)Cl, C5H3ClFN7O3S:

21
O=C([C@@H](F)Oc1nnns1)n1nnnc1[C@H](O)Cl C5H3ClFN7O3S
N -2.263 -1.996 -0.295
H 1.819 -0.309 0.917
Cl -2.426 0.538 -2.798
F 2.608 1.038 -0.322
C 0.647 -0.070 -0.922
O -0.898 -1.520 -3.476
N 1.983 1.076 2.797
N 1.153 2.399 4.395
N -0.566 -1.198 0.826
C -1.531 -1.340 -1.149
O 0.734 1.442 0.854
N -0.454 -0.825 -0.485
S 0.159 2.786 3.079
H -0.135 -0.946 -3.318
C 1.031 1.669 2.141
H -2.755 -1.791 -2.787
N 2.016 1.519 4.080
O 0.873 0.123 -2.081
C -1.885 -1.174 -2.594
N -1.630 -1.888 0.920
C 1.519 0.466 0.217

Harmonic vibrations (cm^-1): 21, 24, 33, 57, 91, 112, 132, 152, 164, 181, 246, 272, 306, 344, 354, 384, 389, 474, 522, 553, 568, 601, 626, 654, 673, 700, 711, 728, 746, 769, 794, 913, 935, 964, 1008, 1072, 1083, 1099, 1144, 1153, 1180, 1256, 1276, 1307, 1311, 1329, 1366, 1393, 1400, 1455, 1466, 1503, 1570, 1829, 3136, 3162, 3700
Zero-point energy: 307.4 kJ/mol
Entropy at 298.15 K (vibrations below 60 cm^-1 counted as 60): 533.7 J/(mol K)
Rotational constants (GHz): 0.692, 0.193, 0.183

CC(C)COS(=O)(=O)c1ccccc1, C10H14O3S:

28
CC(C)COS(=O)(=O)c1ccccc1 C10H14O3S
H 0.828 0.490 -4.221
C 0.297 1.123 -2.225
S 0.369 1.668 1.592
O 0.066 1.826 0.053
C -1.904 -1.597 2.073
H -1.716 0.807 -1.482
H -2.216 0.497 1.665
C 0.953 1.139 -0.862
H 1.122 -3.041 2.593
C -1.499 -0.289 1.855
H -0.852 -0.677 -1.897
O -0.533 2.557 2.231
H -2.956 -1.845 2.045
H 1.110 0.116 -0.507
C 1.267 0.505 -3.225
O 1.776 1.749 1.802
H 1.500 -0.524 -2.948
H -1.281 -3.605 2.506
H -1.488 0.360 -3.175
H 1.857 -0.693 2.199
C -1.020 0.361 -2.191
C 0.813 -0.965 2.160
C 0.393 -2.273 2.381
H 2.202 1.063 -3.276
H 0.103 2.160 -2.511
H 1.907 1.663 -0.868
C -0.139 0.012 1.898
C -0.959 -2.588 2.334

Harmonic vibrations (cm^-1): 15, 28, 43, 98, 118, 173, 184, 220, 240, 253, 302, 313, 319, 381, 406, 408, 425, 478, 531, 581, 603, 622, 703, 733, 769, 840, 864, 868, 924, 938, 951, 971, 989, 998, 1015, 1016, 1036, 1046, 1098, 1125, 1165, 1177, 1197, 1198, 1213, 1224, 1295, 1327, 1337, 1348, 1380, 1409, 1419, 1426, 1434, 1482, 1494, 1498, 1511, 1514, 1518, 1521, 1633, 1639, 3030, 3031, 3032, 3049, 3103, 3107, 3117, 3121, 3129, 3189, 3198, 3206, 3213, 3217
Zero-point energy: 602.5 kJ/mol
Entropy at 298.15 K (vibrations below 60 cm^-1 counted as 60): 492.4 J/(mol K)
Rotational constants (GHz): 0.786, 0.483, 0.382

C#CC/N=C/c1ccc(Cl)cc1, C10H8ClN:

20
C#CC/N=C/c1ccc(Cl)cc1 C10H8ClN
H -0.317 1.902 -0.065
C 2.999 0.128 3.677
C -0.738 -1.052 -1.656
N 0.169 0.089 1.678
Cl -1.619 1.359 -4.703
C -0.074 -0.676 0.693
H 3.981 0.399 3.975
C -0.898 1.685 -2.122
H -0.672 -2.117 -1.474
C -0.540 1.217 -0.869
C -0.457 -0.157 -0.626
C 1.884 -0.176 3.341
H 0.484 -1.658 2.850
C 0.536 -0.566 2.926
H -0.963 2.744 -2.323
H -1.318 -1.282 -3.721
C -1.176 0.773 -3.137
H -0.173 -0.251 3.692
C -1.100 -0.594 -2.918
H -0.009 -1.767 0.780

Harmonic vibrations (cm^-1): 32, 50, 78, 124, 180, 229, 282, 291, 320, 366, 416, 419, 472, 513, 593, 640, 645, 668, 715, 725, 838, 852, 863, 938, 968, 994, 1000, 1017, 1034, 1066, 1117, 1120, 1189, 1247, 1256, 1312, 1326, 1362, 1404, 1436, 1486, 1530, 1617, 1645, 1703, 2182, 2992, 3009, 3075, 3179, 3204, 3216, 3218, 3465
Zero-point energy: 392.5 kJ/mol
Entropy at 298.15 K (vibrations below 60 cm^-1 counted as 60): 441.0 J/(mol K)
Rotational constants (GHz): 3.127, 0.277, 0.265